# Electron affinities of radicals, calculated (gas phase, 298.15 K, ±0.6 kcal/mol)

| radical | anion | electron affinity (kcal/mol) |
| --- | --- | --- |
| [CH2]C(=O)NC=COCC(=C)C(=C)C | C=C(C)C(=C)COC=CNC([CH2-])=O | 41.4 |
| C=C(C)C(=C)COC=C[N]C(C)=O | C=C(C)C(=C)COC=C[N-]C(C)=O | 50.9 |